Enthalpies of isomers of C14H13BO3, calculated (isolated molecules, 298.15 K, ±3 kJ/mol)

{"isomer": "O=C(Cc1ccccc1B(O)O)c1ccccc1", "delta_h_relative_to_the_lowest_isomer_listed_kj_per_mol": 0}
{"isomer": "OB(O)c1cccc(/C=C\\Oc2ccccc2)c1", "delta_h_relative_to_the_lowest_isomer_listed_kj_per_mol": 83}
{"isomer": "C=C(B(O)O)c1ccc(Oc2ccccc2)cc1", "delta_h_relative_to_the_lowest_isomer_listed_kj_per_mol": 89}